## Conformers (calculated, gas phase, atoms numbered as in the SMILES, hydrogens last, ±0.004 eV)

### CCO[C@H]1CC[C@@H](S)N[C@@H]1C(=O)Nc1ccncn1

| conformer | shape | relative energy (eV) |
| --- | --- | --- |
| 1 | C1-C2-O3-C4 173°; C2-O3-C4-C5 81°; C6-C7-S8-H31 53°; N9-C10-C11-O12 13°; C10-C11-N13-C14 179°; hydrogen bond N13-H···O3 1.99 Å | 0.000 |
| 2 | C1-C2-O3-C4 81°; C2-O3-C4-C5 79°; C6-C7-S8-H31 53°; N9-C10-C11-O12 12°; C10-C11-N13-C14 -179°; hydrogen bond N13-H···O3 2.04 Å | 0.038 |
| 3 | C1-C2-O3-C4 179°; C2-O3-C4-C5 104°; C6-C7-S8-H31 -175°; N9-C10-C11-O12 -124°; C10-C11-N13-C14 -178°; O3 on C4 equatorial; S8 on C7 axial; C11 on C10 equatorial | 0.089 |
| 4 | C1-C2-O3-C4 179°; C2-O3-C4-C5 95°; C6-C7-S8-H31 -175°; N9-C10-C11-O12 -155°; C10-C11-N13-C14 179°; hydrogen bond N13-H···N9 2.14 Å | 0.122 |
| 5 | C1-C2-O3-C4 -119°; C2-O3-C4-C5 72°; C6-C7-S8-H31 60°; N9-C10-C11-O12 4°; C10-C11-N13-C14 -179°; hydrogen bond N13-H···O3 2.02 Å | 0.146 |

### CC(C)(CC(N)=O)c1noc(N(O)CN)n1

| conformer | shape | relative energy (eV) |
| --- | --- | --- |
| 1 | C1-C2-C4-C5 43°; C2-C4-C5-N6 86°; C4-C5-N6-H25 -175°; C1-C2-C8-N9 -130°; O10-C11-N12-O13 34°; hydrogen bond N6-H···N9 2.16 Å | 0.000 |
| 2 | C1-C2-C4-C5 -162°; C2-C4-C5-N6 -86°; C4-C5-N6-H25 12°; C1-C2-C8-N9 -114°; O10-C11-N12-O13 35°; hydrogen bond N6-H···N9 2.15 Å | 0.005 |
| 3 | C1-C2-C4-C5 54°; C2-C4-C5-N6 -151°; C4-C5-N6-H25 -173°; C1-C2-C8-N9 121°; O10-C11-N12-O13 35° | 0.105 |
| 4 | C1-C2-C4-C5 -163°; C2-C4-C5-N6 -85°; C4-C5-N6-H25 174°; C1-C2-C8-N9 -113°; O10-C11-N12-O13 28°; hydrogen bond N6-H···N9 2.14 Å | 0.114 |

### O=C(O)[C@H](O)CCc1ccccc1

| conformer | shape | relative energy (eV) |
| --- | --- | --- |
| 1 | O1-C2-O3-H14 0°; O1-C2-C4-O5 4°; C2-C4-O5-H16 -2°; C2-C4-C6-C7 177°; C4-C6-C7-C8 61°; hydrogen bond O5-H···O1 2.06 Å | 0.000 |
| 2 | O1-C2-O3-H14 4°; O1-C2-C4-O5 -7°; C2-C4-O5-H16 11°; C2-C4-C6-C7 68°; C4-C6-C7-C8 -69°; hydrogen bond O5-H···O1 2.06 Å | 0.027 |
| 3 | O1-C2-O3-H14 -1°; O1-C2-C4-O5 1°; C2-C4-O5-H16 2°; C2-C4-C6-C7 58°; C4-C6-C7-C8 178°; hydrogen bond O5-H···O1 2.07 Å | 0.033 |
| 4 | O1-C2-O3-H14 -179°; O1-C2-C4-O5 171°; C2-C4-O5-H16 -93°; C2-C4-C6-C7 51°; C4-C6-C7-C8 56°; hydrogen bond O3-H···O5 1.93 Å | 0.067 |
| 5 | O1-C2-O3-H14 0°; O1-C2-C4-O5 158°; C2-C4-O5-H16 43°; C2-C4-C6-C7 -176°; C4-C6-C7-C8 61° | 0.109 |

### O=C(CO)[C@H]1CCS[C@]1(NO)C(F)F

| conformer | shape | relative energy (eV) |
| --- | --- | --- |
| 1 | O1-C2-C3-O4 3°; C2-C3-O4-H17 -7°; O1-C2-C5-C6 -72°; S8-C9-N10-O11 159°; C9-N10-O11-H24 104°; hydrogen bond O4-H···O1 2.04 Å | 0.000 |
| 2 | O1-C2-C3-O4 3°; C2-C3-O4-H17 -5°; O1-C2-C5-C6 -72°; S8-C9-N10-O11 166°; C9-N10-O11-H24 134°; hydrogen bond O4-H···O1 2.04 Å; hydrogen bond N10-H···O1 2.24 Å | 0.045 |
| 3 | O1-C2-C3-O4 -1°; C2-C3-O4-H17 3°; O1-C2-C5-C6 160°; S8-C9-N10-O11 50°; C9-N10-O11-H24 -50°; hydrogen bond O4-H···O1 2.03 Å | 0.049 |
| 4 | O1-C2-C3-O4 3°; C2-C3-O4-H17 -5°; O1-C2-C5-C6 -68°; S8-C9-N10-O11 -68°; C9-N10-O11-H24 110°; hydrogen bond O4-H···O1 2.05 Å; hydrogen bond N10-H···O1 2.22 Å | 0.092 |
| 5 | O1-C2-C3-O4 -10°; C2-C3-O4-H17 12°; O1-C2-C5-C6 91°; S8-C9-N10-O11 50°; C9-N10-O11-H24 -52°; hydrogen bond O4-H···O1 2.02 Å | 0.178 |

### COC(=O)c1ccnc(Cc2ccccc2)c1

| conformer | shape | relative energy (eV) |
| --- | --- | --- |
| 1 | C1-O2-C3-O4 -1°; O2-C3-C5-C6 179°; N8-C9-C10-C11 91°; C9-C10-C11-C12 112° | 0.000 |
| 2 | C1-O2-C3-O4 0°; O2-C3-C5-C6 178°; N8-C9-C10-C11 84°; C9-C10-C11-C12 -70° | 0.002 |
| 3 | C1-O2-C3-O4 0°; O2-C3-C5-C6 -180°; N8-C9-C10-C11 112°; C9-C10-C11-C12 -65° | 0.005 |
| 4 | C1-O2-C3-O4 0°; O2-C3-C5-C6 -1°; N8-C9-C10-C11 107°; C9-C10-C11-C12 110° | 0.006 |
| 5 | C1-O2-C3-O4 0°; O2-C3-C5-C6 -177°; N8-C9-C10-C11 116°; C9-C10-C11-C12 -58° | 0.007 |

### O=C(/C=C\F)Cc1ccc(Cl)cc1

| conformer | shape | relative energy (eV) |
| --- | --- | --- |
| 1 | O1-C2-C3-C4 174°; O1-C2-C6-C7 100°; C2-C6-C7-C8 125° | 0.000 |
| 2 | O1-C2-C3-C4 -175°; O1-C2-C6-C7 -97°; C2-C6-C7-C8 -120° | 0.001 |
| 3 | O1-C2-C3-C4 180°; O1-C2-C6-C7 0°; C2-C6-C7-C8 -89° | 0.033 |
| 4 | O1-C2-C3-C4 4°; O1-C2-C6-C7 115°; C2-C6-C7-C8 -57° | 0.089 |